## Calculated enthalpies of homolysis (isolated molecules, 298.15 K, machine-learned potential, ±0.02 eV)

### Clc1ncc(Br)cn1

bond: radicals formed | enthalpy of homolysis (eV)
C-Br: Clc1nc[c]cn1 + [Br] (bromine atom) | 3.572
C-Cl: [Cl] (chlorine atom) + Brc1cn[c]nc1 | 4.055
C-H: Clc1n[c]c(Br)cn1 + [H] (hydrogen atom) | 4.714

### FC(F)(F)c1cnc(-c2ccccc2)nc1

C-H: FC(F)(F)c1[c]nc(-c2ccccc2)nc1 + [H] (hydrogen atom) | 4.628
C-C: F[C](F)F + [c]1cnc(-c2ccccc2)nc1 | 4.790
C-H: FC(F)(F)c1cnc(-c2cc[c]cc2)nc1 + [H] (hydrogen atom) | 4.894
C-H: FC(F)(F)c1cnc(-c2c[c]ccc2)nc1 + [H] (hydrogen atom) | 4.896
C-H: FC(F)(F)c1cnc(-c2[c]cccc2)nc1 + [H] (hydrogen atom) | 4.943
C-F: [F] (fluorine atom) + F[C](F)c1cnc(-c2ccccc2)nc1 | 5.114
C-C: FC(F)(F)c1cn[c]nc1 + [c]1ccccc1 (phenyl radical) | 5.150